Isomers, computed (isolated molecules, 298.15 K):

C9H17N3O (±0.6 kcal/mol):

| isomer | relative enthalpy (kcal/mol) |
| --- | --- |
| CCc1n[nH]nc1OCC(C)(C)C | 27.1 |
| CCOc1[nH]nc(C(C)(C)C)c1N | 27.0 |
| C1CN[C@@H]2NCN[C@H]3OCC[C@@]23C1 | 20.5 |
| CC(=O)[C@@H]1C[C@@H](N)[C@H]2NCC[C@H]2N1 | 15.0 |
| CC(=O)N[C@@H]1CCN[C@@H]2CCN[C@@H]21 | 0.0 |

C6H11NOSi (±0.4 kcal/mol):

| isomer | relative enthalpy (kcal/mol) |
| --- | --- |
| O=C(C[SiH3])/N=C/C1CC1 | 62.6 |
| C=C(C)[C@@H]1NC(=O)[C@H]1[SiH3] | 53.7 |
| C[Si](C)(C)c1cnco1 | 16.1 |
| C[Si](C)(C)O/C=C/C#N | 0.0 |

C14H15N5O (±0.3 kcal/mol):

| isomer | relative enthalpy (kcal/mol) |
| --- | --- |
| O=C(c1cccnc1)n1nnnc1/C=C\C1CCCC1 | 1.3 |
| O=C(c1cccnc1)n1nnnc1/C=C/C1CCCC1 | 0.0 |

C13H14O4 (±0.3 kcal/mol):

| isomer | relative enthalpy (kcal/mol) |
| --- | --- |
| CC(=O)O[C@@H]1COC(=O)[C@@H]1Cc1ccccc1 | 0.5 |
| CC(=O)O[C@@H]1COC(=O)[C@H]1Cc1ccccc1 | 0.0 |